## Conformers, computed (gas phase, atoms numbered as in the SMILES, hydrogens last, machine-learned potential, ±0.004 eV)

### C[C@]1(N)CCc2ccccc21

conformer	shape	ΔE (eV)
1	C1-C2-N3-H15 -177°	0.000
2	C1-C2-N3-H15 54°	0.004
3	C1-C2-N3-H15 -49°	0.045
4	C1-C2-N3-H15 -59°	0.081

### C[C@]1(N)OC[C@]2(F)CC[C@@H](N)C[C@@]2(C(F)F)S1

conformer	shape	ΔE (eV)
1	C1-C2-N3-H21 -63°; C9-C10-N11-H30 65°; C12-C13-C14-F15 45°	0.000
2	C1-C2-N3-H21 32°; C9-C10-N11-H30 -177°; C12-C13-C14-F15 -74°	0.024
3	C1-C2-N3-H21 33°; C9-C10-N11-H30 -60°; C12-C13-C14-F15 -75°	0.033
4	C1-C2-N3-H21 32°; C9-C10-N11-H30 56°; C12-C13-C14-F15 -73°	0.044
5	C1-C2-N3-H21 -64°; C9-C10-N11-H30 67°; C12-C13-C14-F15 -57°	0.156

### C[C@]1(N)S[C@H](CCO)[C@](Br)(C#N)[C@@H]1OCCBr

conformer	shape	ΔE (eV)
1	C1-C2-N3-H21 -45°; S4-C5-C6-C7 68°; C5-C6-C7-O8 58°; C6-C7-O8-H28 71°; C9-C13-O14-C15 122°	0.000
2	C1-C2-N3-H21 -177°; S4-C5-C6-C7 67°; C5-C6-C7-O8 59°; C6-C7-O8-H28 70°; C9-C13-O14-C15 97°	0.054
3	C1-C2-N3-H21 -48°; S4-C5-C6-C7 78°; C5-C6-C7-O8 -63°; C6-C7-O8-H28 178°; C9-C13-O14-C15 154°	0.063
4	C1-C2-N3-H21 -48°; S4-C5-C6-C7 168°; C5-C6-C7-O8 -56°; C6-C7-O8-H28 -74°; C9-C13-O14-C15 151°	0.088
5	C1-C2-N3-H21 -169°; S4-C5-C6-C7 64°; C5-C6-C7-O8 59°; C6-C7-O8-H28 -176°; C9-C13-O14-C15 134°	0.110

### C[C@]1(N)S[C@H](CCO)[C@@](Br)(C#N)[C@@H]1OCCBr

conformer	shape	ΔE (eV)
1	C1-C2-N3-H21 -167°; S4-C5-C6-C7 -180°; C5-C6-C7-O8 -56°; C6-C7-O8-H28 111°; C9-C13-O14-C15 150°	0.000
2	C1-C2-N3-H21 -167°; S4-C5-C6-C7 74°; C5-C6-C7-O8 -71°; C6-C7-O8-H28 68°; C9-C13-O14-C15 151°	0.068
3	C1-C2-N3-H21 -46°; S4-C5-C6-C7 65°; C5-C6-C7-O8 177°; C6-C7-O8-H28 67°; C9-C13-O14-C15 141°	0.095
4	C1-C2-N3-H21 -177°; S4-C5-C6-C7 64°; C5-C6-C7-O8 59°; C6-C7-O8-H28 -175°; C9-C13-O14-C15 67°	0.119

### C[C@]1(N)SCC[C@@H]1Cl

conformer	shape	ΔE (eV)
1	C1-C2-N3-H12 -45°	0.000
2	C1-C2-N3-H12 -174°	0.073

### C[C@]1(/N=C(/NO)c2nnno2)CC[C@H]1CCO

conformer	shape	ΔE (eV)
1	C1-C2-N3-C4 -107°; N3-C4-N5-O6 -20°; C4-N5-O6-H22 74°; N3-C4-C7-N8 -143°; C13-C14-C15-C16 -172°; hydrogen bond O6-H···O17 1.96 Å; hydrogen bond O17-H···N3 1.81 Å	0.000
2	C1-C2-N3-C4 80°; N3-C4-N5-O6 -13°; C4-N5-O6-H22 7°; N3-C4-C7-N8 148°; C13-C14-C15-C16 -82°; hydrogen bond O6-H···N3 1.90 Å	0.098
3	C1-C2-N3-C4 -93°; N3-C4-N5-O6 12°; C4-N5-O6-H22 -5°; N3-C4-C7-N8 -134°; C13-C14-C15-C16 -77°; hydrogen bond O6-H···N3 1.93 Å	0.115
4	C1-C2-N3-C4 -80°; N3-C4-N5-O6 -13°; C4-N5-O6-H22 6°; N3-C4-C7-N8 173°; C13-C14-C15-C16 -171°; hydrogen bond O6-H···N3 1.89 Å	0.173
5	C1-C2-N3-C4 -61°; N3-C4-N5-O6 -14°; C4-N5-O6-H22 -2°; N3-C4-C7-N8 145°; C13-C14-C15-C16 -176°; hydrogen bond O6-H···N3 1.92 Å	0.176